**Proton affinities of CP(C)C(O)S, calculated (gas phase, 298.15 K, ±0.018 eV)**

ion formed	atom	proton affinity (eV)
C[PH+](C)C(O)S	P	9.681
CP(C)C(O)[SH2+]	S	8.258
CP(C)C([OH2+])S	O	8.220